Conformers of CCSc1cnc(OC)nn1, computed (gas phase, atoms numbered as in the SMILES, hydrogens last, ±0.1 kcal/mol)

| conformer | shape | relative energy (kcal/mol) |
| --- | --- | --- |
| 1 | C1-C2-S3-C4 -76°; C2-S3-C4-C5 176°; N6-C7-O8-C9 180° | 0.00 |
| 2 | C1-C2-S3-C4 -180°; C2-S3-C4-C5 179°; N6-C7-O8-C9 180° | 0.50 |
| 3 | C1-C2-S3-C4 75°; C2-S3-C4-C5 -173°; N6-C7-O8-C9 0° | 1.54 |